Calculated proton affinities of C=CC1C=CNC=C1 (isolated molecules, 298.15 K, ±0.5 kcal/mol):

ion formed: atom, proton affinity (kcal/mol)
C=CC1C=C[NH2+]C=C1: N, 208.2